# Reaction thermochemistry (calculated, gas phase, 298.15 K, ±0.8 kcal/mol)

| reaction | type | reaction enthalpy (kcal/mol) | Gibbs energy of reaction (kcal/mol) | log10 K |
| --- | --- | --- | --- | --- |
| NC(=O)C1CCCCC1S(=O)(=O)CCl + Cl ⇌ CS(=O)(=O)C1CCCCC1C(N)=O + ClCl | reverse of the chlorination of a saturated carbon | 23.5 | 22.7 | -16.7 |
| CS(=O)(=O)C1CCCCC1(Cl)C(N)=O + Cl ⇌ CS(=O)(=O)C1CCCCC1C(N)=O + ClCl | reverse of the chlorination of a saturated carbon | 27.2 | 25.7 | -18.8 |
| CC1CCCCC1S(C)(=O)=O + NC=O ⇌ CS(=O)(=O)C1CCCCC1C(N)=O + C | reverse of the exchange of groups with methane | -11.4 | -8.8 | 6.4 |
| CS(=O)(=O)C1CCCCC1C(=O)O + N ⇌ CS(=O)(=O)C1CCCCC1C(N)=O + O | reverse of the hydrolysis of the C(=O)-N bond | -3.0 | -3.1 | 2.3 |